Electron affinities of radicals (calculated, gas phase, 298.15 K, ±0.6 kcal/mol)

radical: anion; electron affinity (kcal/mol)
[CH2]C(=O)C1C(=O)NC(=O)C1c1ccc(Cl)cc1: [CH2-]C(=O)C1C(=O)NC(=O)C1c1ccc(Cl)cc1; 61.7
CC(=O)C1[C](c2ccc(Cl)cc2)C(=O)NC1=O: CC(=O)C1C(=O)NC(=O)[C-]1c1ccc(Cl)cc1; 64.8
CC(=O)[C]1C(=O)NC(=O)C1c1ccc(Cl)cc1: CC(=O)[C-]1C(=O)NC(=O)C1c1ccc(Cl)cc1; 77.7
CC(=O)C1C(=O)[N]C(=O)C1c1ccc(Cl)cc1: CC(=O)C1C(=O)[N-]C(=O)C1c1ccc(Cl)cc1; 106.0